Bird cut from germanium, Ge30H34, heated, 1.5 ps at each temperature, computed:

temperature (K)  bonds left from before heating  pieces  outcome
300              100%                            1       holds its shape
700              100%                            1       holds its shape
1100             100%                            1       holds its shape
1600             100%                            1       holds its shape
2200             96%                             3       loses a piece

Pieces at the end of 2200 K: Ge30H31, H2 (hydrogen) and H

---

Bridge cut from magnesium oxide, Mg14O14, heated, 1.5 ps at each temperature:

temperature (K): 300, 700, 1100, 1600, 2200
bonds left from before heating: 100%, 98%, 100%, 95%, 76%
pieces: 1, 1, 1, 1, 1
outcome: holds its shape, bends but holds, holds its shape, bends but holds, rearranges

---

Chain link cut from diamond, C47H80, heated, 1.5 ps at each temperature:

temperature (K)  bonds left from before heating  pieces  outcome
300              100%                            1       holds its shape
700              100%                            1       holds its shape
1100             100%                            1       holds its shape
1600             100%                            1       holds its shape
2200             100%                            1       bends but holds

---

Six-legged bug cut from lithium fluoride, Li31F31:

Root-mean-square spreads of the atoms along three axes (Å): as cut 4.3 × 4.0 × 1.8, relaxed 4.7 × 2.6 × 1.8

Energy released: 44.1 eV, ±2%

---

Starfish cut from gold, Au32:

Root-mean-square spreads of the atoms along three axes (Å): as cut 4.1 × 4.0 × 1.3, relaxed 3.5 × 2.0 × 1.6

Energy released: 21.8 eV, error not measured

---

Wagon cut from lithium fluoride, Li35F35:

Root-mean-square spreads of the atoms along three axes (Å): as cut 3.4 × 3.2 × 1.6, relaxed 3.0 × 2.2 × 2.1

Energy released: 30.2 eV, ±2%